Computed reaction energies (gas phase, 298.15 K, ±0.04 eV)

reaction: type; ΔH (eV)
CS(=O)(=O)COC(=O)OCc1cccs1 + nitric acid, O[N+](=O)[O-] ⇌ CS(=O)(=O)COC(=O)OCc1ccc([N+](=O)[O-])s1 + water, O: nitration of the aromatic ring with nitric acid; -1.095
CS(=O)(=O)COC(=O)OCc1cccs1 + chlorine, ClCl ⇌ O=C(OCc1cccs1)OCS(=O)(=O)CCl + hydrogen chloride, Cl: chlorination of a saturated carbon; -0.975
CS(=O)(=O)COC(=O)OCc1cccs1 + chlorine, ClCl ⇌ CS(=O)(=O)COC(=O)OCc1cc(Cl)cs1 + hydrogen chloride, Cl: chlorination of the aromatic ring; -1.163
CS(=O)(=O)COC(=O)OCc1cccs1 + water, O ⇌ CS(=O)(=O)CO + O=C(O)OCc1cccs1: hydrolysis of the C(=O)-O bond; -0.025